Geometry and vibrations, calculated (isolated molecules, Å, at the energy minimum)

**C1CC[C@H]2O[C@H]3CCSC[C@@H]3[C@H]2C1, C11H18OS**

Vibrational wavenumbers, cm⁻¹: 66, 98, 133, 172, 214, 263, 298, 321, 341, 386, 388, 412, 456, 487, 504, 586, 622, 667, 696, 754, 799, 806, 834, 844, 878, 917, 927, 937, 981, 1000, 1016, 1028, 1058, 1066, 1079, 1095, 1104, 1117, 1134, 1155, 1165, 1188, 1205, 1225, 1238, 1248, 1275, 1285, 1294, 1313, 1324, 1337, 1340, 1352, 1362, 1373, 1382, 1386, 1398, 1403, 1417, 1435, 1472, 1477, 1489, 1492, 1495, 1499, 1510, 2936, 3008, 3017, 3024, 3028, 3033, 3038, 3040, 3043, 3044, 3048, 3063, 3080, 3082, 3092, 3096, 3100, 3111
Zero-point energy: 729.1 kJ/mol
Entropy at 298.15 K (vibrations below 60 cm^-1 counted as 60): 433.4 J/(mol K)
Rotational constants (GHz): 1.357, 0.491, 0.410

31
C1CC[C@H]2O[C@H]3CCSC[C@@H]3[C@H]2C1
C -1.048 2.386 0.929
C -1.016 1.751 2.314
C -0.726 0.261 2.189
C 0.608 -0.007 1.503
O 0.659 -1.395 1.120
C 0.701 -1.477 -0.299
C -0.044 -2.671 -0.844
C 0.155 -2.721 -2.358
S -0.426 -1.241 -3.232
C 0.429 0.038 -2.270
C 0.148 -0.152 -0.796
C 0.807 0.792 0.203
C 0.309 2.233 0.252
H -1.305 3.444 0.993
H -1.828 1.906 0.332
H -1.963 1.904 2.832
H -0.243 2.238 2.917
H -0.727 -0.234 3.160
H -1.514 -0.208 1.596
H 1.425 0.182 2.204
H 1.752 -1.551 -0.620
H 0.338 -3.591 -0.398
H -1.103 -2.585 -0.599
H 1.209 -2.879 -2.592
H -0.408 -3.542 -2.799
H 0.045 0.988 -2.643
H 1.502 0.003 -2.471
H -0.935 -0.154 -0.648
H 1.878 0.804 -0.025
H 1.035 2.832 0.809
H 0.287 2.643 -0.760

**c1nc2c([nH]1)CCC2, C6H8N2**

Vibrational wavenumbers, cm⁻¹: 135, 204, 247, 425, 488, 570, 650, 677, 716, 729, 812, 841, 905, 914, 964, 1007, 1065, 1081, 1117, 1164, 1218, 1224, 1251, 1280, 1308, 1335, 1380, 1392, 1473, 1490, 1501, 1518, 1531, 1640, 3032, 3043, 3065, 3082, 3095, 3121, 3259, 3682
Zero-point energy: 356.7 kJ/mol
Entropy at 298.15 K (vibrations below 60 cm^-1 counted as 60): 330.3 J/(mol K)
Rotational constants (GHz): 4.670, 2.052, 1.471

16
c1nc2c([nH]1)CCC2
C -1.505 -2.008 -0.197
N -1.505 -1.289 0.904
C -0.578 -0.306 0.653
C -0.032 -0.433 -0.581
N -0.636 -1.529 -1.144
C 0.903 0.662 -0.957
C 1.100 1.335 0.437
C -0.087 0.918 1.355
H -2.098 -2.889 -0.369
H -0.465 -1.935 -2.044
H 0.449 1.349 -1.675
H 1.851 0.327 -1.376
H 1.195 2.415 0.352
H 2.024 0.957 0.871
H -0.859 1.689 1.391
H 0.242 0.737 2.378